Acidities, calculated (isolated molecules, 298.15 K, from a machine-learned potential, ±1.8 kJ/mol):

O=[N+]([O-])C1CC1(F)F

{"ion_formed": "O=[N+]([O-])[C-]1CC1(F)F", "atom": "C", "deprotonation_enthalpy_kj_per_mol": 1466}

CSC=CCOO

{"ion_formed": "CSC=CCO[O-]", "atom": "O", "deprotonation_enthalpy_kj_per_mol": 1534}

C=CCC(O)OC

{"ion_formed": "C=CCC([O-])OC", "atom": "O", "deprotonation_enthalpy_kj_per_mol": 1519}